Reaction energies (computed, gas phase, 298.15 K, ±0.02 eV):

reaction: type, reaction enthalpy (eV), Gibbs energy of reaction (eV)
C=C(C)CC[SiH3] + Br → CC(CBr)CC[SiH3]: addition of hydrogen bromide to the C=C bond, -0.670, -0.193
C=C(C)CC[SiH3] + C=CC=C → CC1(CC[SiH3])CC=CCC1: Diels-Alder reaction with 1,3-butadiene, -1.654, -0.982
C=C(C)CC[SiH3] + ClCl → C=C(C)C(Cl)C[SiH3] + Cl: chlorination of a saturated carbon, -1.353, -1.314
C=C(C)CC[SiH3] + ClCl → C=C(C)CC([SiH3])Cl + Cl: chlorination of a saturated carbon, -1.213, -1.183
C=C(C)CC[SiH3] + O → CC(C)(O)CC[SiH3]: addition of water to the C=C bond, -0.555, -0.059
C=C(C)CC[SiH3] + C → C=C(C)C + CC[SiH3]: exchange of groups with methane, 0.111, 0.040
C=C(C)CC[SiH3] + Br → CC(C)(Br)CC[SiH3]: addition of hydrogen bromide to the C=C bond, -0.845, -0.357
C=C(C)CC[SiH3] + O → CC(CO)CC[SiH3]: addition of water to the C=C bond, -0.259, 0.215
N#CCCCCCF + O → NC(=O)CCCCCF: addition of water to the C≡N bond, -0.711, -0.249
N#CCCCCCF + C → CC#N + CCCCCF: exchange of groups with methane, 0.101, 0.042
N#CCCCCCF + C → CCCC#N + CCCF: exchange of groups with methane, 0.108, 0.022
N#CCCCCCF + ClCl → N#CC(Cl)CCCCF + Cl: chlorination of a saturated carbon, -1.043, -1.021
N#CCCCCCF + ClCl → N#CCCC(Cl)CCF + Cl: chlorination of a saturated carbon, -1.354, -1.312